## Calculated bond dissociation enthalpy by substituent (isolated molecules, 298.15 K, ±0.02 eV)

substituent	molecule	product	bond dissociation enthalpy (eV)
methoxy	COc1cc(CN)n[nH]1	COC1=CC(CN)=N[N]1 + [H]	4.074
H	NCc1cc[nH]n1	NCC1=N[N]C=C1 + [H]	4.580
acetyl	CC(=O)c1cc(CN)n[nH]1	CC(=O)C1=CC(CN)=N[N]1 + [H]	4.665
amino	NCc1cc(N)[nH]n1	NCC1=N[N]C(N)=C1 + [H]	3.868
formyl	NCc1cc(C=O)[nH]n1	NCC1=N[N]C(C=O)=C1 + [H]	4.733
bromo	NCc1cc(Br)[nH]n1	NCC1=N[N]C(Br)=C1 + [H]	4.422
dimethylamino	CN(C)c1cc(CN)n[nH]1	CN(C)C1=CC(CN)=N[N]1 + [H]	3.734
methyl	Cc1cc(CN)n[nH]1	CC1=CC(CN)=N[N]1 + [H]	4.439

substituent	molecule	product	bond dissociation enthalpy (eV)
ethyl	CCC(N)C(=O)OCN(C)C	CC[CH]N + CN(C)CO[C]=O	3.671
carboxy	CN(C)COC(=O)C(N)C(=O)O	CN(C)CO[C]=O + N[CH]C(=O)O	3.090
trifluoromethyl	CN(C)COC(=O)C(N)C(F)(F)F	CN(C)CO[C]=O + N[CH]C(F)(F)F	3.498
isopropyl	CC(C)C(N)C(=O)OCN(C)C	CC(C)[CH]N + CN(C)CO[C]=O	3.703
bromo	CN(C)COC(=O)C(N)Br	CN(C)CO[C]=O + N[CH]Br	3.780
aminomethyl	CN(C)COC(=O)C(N)CN	CN(C)CO[C]=O + N[CH]CN	3.616
hydroxy	CN(C)COC(=O)C(N)O	CN(C)CO[C]=O + N[CH]O	3.772
mercapto	CN(C)COC(=O)C(N)S	CN(C)CO[C]=O + N[CH]S	3.518

substituent	molecule	product	bond dissociation enthalpy (eV)
nitro	O=[N+]([O-])N1CCC(Br)CC1	O=[N+]([O-])N1CC[C](Br)CC1 + [H]	4.256
hydroxy	ON1CCC(Br)CC1	ON1CC[C](Br)CC1 + [H]	4.229
benzyl	BrC1CCN(Cc2ccccc2)CC1	Br[C]1CCN(Cc2ccccc2)CC1 + [H]	4.235
methylsulfonyl	CS(=O)(=O)N1CCC(Br)CC1	CS(=O)(=O)N1CC[C](Br)CC1 + [H]	4.262
acetamido	CC(=O)NN1CCC(Br)CC1	CC(=O)NN1CC[C](Br)CC1 + [H]	4.275
carbamoyl	NC(=O)N1CCC(Br)CC1	NC(=O)N1CC[C](Br)CC1 + [H]	4.240
tert-butyl	CC(C)(C)N1CCC(Br)CC1	CC(C)(C)N1CC[C](Br)CC1 + [H]	4.234
mercapto	SN1CCC(Br)CC1	SN1CC[C](Br)CC1 + [H]	4.237